# Vibrations (calculated, gas phase, harmonic)

## C[C@H](CC=O)[Si](C)(C)C, C7H16OSi

Vibrational wavenumbers, cm⁻¹: 33, 62, 112, 141, 147, 156, 161, 167, 187, 198, 202, 226, 236, 295, 318, 399, 572, 650, 675, 697, 699, 705, 743, 763, 791, 856, 859, 872, 884, 954, 967, 1009, 1112, 1148, 1214, 1262, 1287, 1288, 1295, 1327, 1379, 1409, 1417, 1448, 1459, 1461, 1462, 1471, 1473, 1478, 1503, 1520, 1780, 2913, 3003, 3017, 3025, 3026, 3027, 3028, 3043, 3097, 3106, 3107, 3109, 3109, 3110, 3112, 3115
Zero-point energy: 561.5 kJ/mol
Entropy at 298.15 K (vibrations below 60 cm^-1 counted as 60): 478.2 J/(mol K)
Rotational constants (GHz): 2.056, 0.772, 0.722

## C[C@H](CC=O)c1ccc(C(F)(F)F)cc1, C11H11F3O

Vibrational wavenumbers, cm⁻¹: 10, 31, 47, 85, 124, 144, 173, 189, 229, 252, 267, 301, 350, 402, 412, 437, 484, 530, 582, 592, 612, 645, 697, 710, 764, 771, 817, 853, 858, 876, 971, 977, 991, 999, 1037, 1064, 1092, 1101, 1136, 1147, 1175, 1204, 1209, 1226, 1236, 1310, 1323, 1342, 1360, 1384, 1392, 1416, 1420, 1451, 1454, 1505, 1509, 1560, 1629, 1668, 1780, 2929, 3013, 3037, 3054, 3070, 3111, 3123, 3181, 3196, 3209, 3213
Zero-point energy: 523.1 kJ/mol
Entropy at 298.15 K (vibrations below 60 cm^-1 counted as 60): 496.2 J/(mol K)
Rotational constants (GHz): 1.252, 0.292, 0.268

## C[C@H](CC=O)c1ccc(F)cc1, C10H11FO

Vibrational wavenumbers, cm⁻¹: 32, 60, 99, 147, 171, 202, 249, 253, 281, 401, 418, 423, 436, 525, 544, 644, 671, 694, 744, 774, 828, 846, 851, 875, 956, 971, 976, 996, 1035, 1064, 1096, 1126, 1145, 1179, 1224, 1234, 1265, 1310, 1315, 1324, 1380, 1392, 1415, 1420, 1451, 1454, 1504, 1508, 1553, 1644, 1659, 1779, 2926, 3012, 3037, 3054, 3070, 3110, 3123, 3180, 3196, 3215, 3217
Zero-point energy: 488.6 kJ/mol
Entropy at 298.15 K (vibrations below 60 cm^-1 counted as 60): 438.7 J/(mol K)
Rotational constants (GHz): 1.646, 0.568, 0.487

## C[C@H](CC=O)c1ccco1, C8H10O2

Vibrational wavenumbers, cm⁻¹: 54, 67, 120, 156, 201, 217, 260, 304, 397, 455, 599, 610, 674, 714, 746, 787, 819, 875, 880, 899, 938, 969, 973, 1030, 1064, 1106, 1132, 1152, 1177, 1222, 1254, 1262, 1308, 1363, 1393, 1411, 1420, 1426, 1453, 1507, 1514, 1555, 1640, 1781, 2923, 3024, 3040, 3049, 3066, 3115, 3143, 3260, 3271, 3292
Zero-point energy: 431.0 kJ/mol
Entropy at 298.15 K (vibrations below 60 cm^-1 counted as 60): 406.9 J/(mol K)
Rotational constants (GHz): 3.366, 0.751, 0.656

## C[C@H](Cl)CC=O, C4H7ClO

Vibrational wavenumbers, cm⁻¹: 85, 164, 184, 256, 285, 332, 409, 612, 718, 782, 883, 956, 974, 1059, 1139, 1162, 1239, 1270, 1346, 1395, 1417, 1421, 1455, 1500, 1507, 1779, 2935, 3037, 3049, 3076, 3116, 3135, 3143
Zero-point energy: 274.1 kJ/mol
Entropy at 298.15 K (vibrations below 60 cm^-1 counted as 60): 347.8 J/(mol K)
Rotational constants (GHz): 6.031, 1.560, 1.359